## Calculated conformers of C[S@](=O)[C@H](O)/C=C\C(N)=O (gas phase, atoms numbered as in the SMILES, hydrogens last, from a machine-learned potential, ±0.1 kcal/mol)

{"conformer": "1", "shape": "C1-S2-C4-O5 71°; S2-C4-O5-H15 36°; S2-C4-C6-C7 -83°; C6-C7-C8-N9 -169°; C7-C8-N9-H18 12°; hydrogen bond O5-H···O3 1.98 Å", "energy_above_the_lowest_kcal_per_mol": 0.00}
{"conformer": "2", "shape": "C1-S2-C4-O5 -63°; S2-C4-O5-H15 -87°; S2-C4-C6-C7 101°; C6-C7-C8-N9 177°; C7-C8-N9-H18 178°; hydrogen bond O5-H···O10 1.65 Å", "energy_above_the_lowest_kcal_per_mol": 0.21}
{"conformer": "3", "shape": "C1-S2-C4-O5 -66°; S2-C4-O5-H15 -86°; S2-C4-C6-C7 -99°; C6-C7-C8-N9 45°; C7-C8-N9-H18 15°; hydrogen bond N9-H···O3 1.88 Å", "energy_above_the_lowest_kcal_per_mol": 1.36}

19
C[S@](=O)[C@H](O)/C=C\C(N)=O conformer 1, 0.00 kcal/mol
C 0.474 -2.363 -0.899
S -0.668 -1.109 -1.495
O -0.524 -1.133 -2.983
C 0.377 0.385 -1.085
O 1.441 0.366 -1.984
C 0.898 0.359 0.305
C 0.260 0.744 1.417
C -1.119 1.290 1.421
N -1.509 1.837 2.605
O -1.860 1.241 0.453
H 0.460 -2.385 0.189
H 0.110 -3.307 -1.296
H 1.468 -2.147 -1.286
H -0.317 1.207 -1.258
H 1.064 0.032 -2.819
H 1.911 -0.017 0.386
H 0.777 0.675 2.365
H -0.848 2.018 3.336
H -2.395 2.306 2.629

19
C[S@](=O)[C@H](O)/C=C\C(N)=O conformer 2, 0.21 kcal/mol
C -1.353 2.997 -0.053
S -1.137 1.436 -0.908
O -2.492 0.958 -1.287
C -0.649 0.491 0.627
O 0.520 1.007 1.146
C -0.714 -0.952 0.243
C 0.245 -1.832 -0.080
C 1.706 -1.608 -0.174
N 2.416 -2.718 -0.473
O 2.270 -0.527 -0.028
H -2.180 2.888 0.647
H -1.592 3.744 -0.805
H -0.427 3.245 0.459
H -1.466 0.694 1.324
H 1.276 0.565 0.702
H -1.732 -1.314 0.177
H -0.083 -2.832 -0.337
H 3.411 -2.632 -0.575
H 1.981 -3.610 -0.605

19
C[S@](=O)[C@H](O)/C=C\C(N)=O conformer 3, 1.36 kcal/mol
C -0.327 2.532 -0.996
S 0.987 1.427 -0.484
O 1.199 0.469 -1.607
C -0.027 0.547 0.797
O -0.325 1.478 1.806
C 0.737 -0.636 1.280
C 0.582 -1.903 0.888
C -0.430 -2.435 -0.077
N -0.605 -1.733 -1.222
O -1.051 -3.446 0.203
H -0.673 3.091 -0.130
H -1.126 1.929 -1.425
H 0.086 3.201 -1.746
H -0.959 0.266 0.309
H 0.399 1.496 2.437
H 1.492 -0.418 2.031
H 1.173 -2.676 1.359
H 0.074 -1.036 -1.515
H -1.205 -2.155 -1.909